## Tautomers (calculated, gas phase, 298.15 K, ±2 kJ/mol)

| tautomer A | tautomer B | ΔH (A to B) (kJ/mol) | ΔG (A to B) (kJ/mol) |
| --- | --- | --- | --- |
| COc1cnc(C(N)=O)cn1 | COc1cnc(C(=N)O)cn1 | 51.4 | 53.9 |
| COc1cnc(Cc2ccccc2)cn1 | COC1=CNC(=Cc2ccccc2)C=N1 | 101.2 | 99.0 |
| COc1cnc(N)cn1 | COc1c[nH]c(=N)cn1 | 82.0 | 80.5 |